## Geometry, calculated (gas phase, Å, at the energy minimum)

### C=C[C@H](N/C=C/[SiH3])c1ccc(C#N)cc1, C12H14N2Si

29
C12H14N2Si
H -0.727 2.897 -2.033
C 0.983 -0.278 0.962
C -0.079 0.684 0.457
C 0.101 -2.084 -1.186
H 0.470 -1.124 1.438
H -3.123 1.887 1.370
Si -0.335 -3.319 -2.478
H 2.367 1.292 1.649
H -0.676 -1.635 -0.576
C -0.863 2.327 -1.126
C 1.830 0.414 1.993
C -2.218 1.756 0.795
H 0.999 1.272 -1.295
H -1.390 0.283 2.108
H 0.916 -3.768 -3.126
H -1.229 -2.752 -3.509
H -1.025 -4.493 -1.903
C 1.924 0.015 3.259
H 2.533 0.550 3.972
C 1.379 -1.702 -0.998
H 2.172 -2.127 -1.604
H 2.805 -0.859 0.156
C -2.026 2.495 -0.374
C -1.244 0.858 1.202
N -3.842 4.175 -1.149
C 0.104 1.423 -0.708
N 1.840 -0.753 -0.107
H 1.387 -0.855 3.614
C -3.031 3.424 -0.804

Rotational constants (GHz): 0.600, 0.335, 0.239

### O/N=C/[C@H](OB(O)c1cc(Br)cnn1)Sc1cc[nH]n1, C9H9BBrN5O3S

29
C9H9BBrN5O3S
H 3.679 2.664 0.052
C 1.909 0.264 1.387
H -3.670 -0.246 5.026
O -0.943 -0.468 0.697
C -1.676 -0.794 2.912
Br -1.126 -3.571 -4.051
N 1.985 -0.114 0.106
C -0.806 -1.824 -3.443
C 2.594 1.476 1.612
C -0.896 -1.490 -2.115
N 2.702 0.855 -0.478
H -1.793 -1.872 2.839
O -0.478 1.728 -0.098
H -1.144 -2.208 -1.347
B -0.664 0.405 -0.311
N -0.209 0.428 -3.987
O -3.217 -0.887 4.474
S 0.978 -0.671 2.536
C -0.456 -0.825 -4.353
H 2.691 2.007 2.540
C -0.692 -0.101 2.035
N -2.354 -0.088 3.724
N -0.306 0.761 -2.702
H -0.367 -1.035 -5.410
H 2.875 0.802 -1.466
C 3.092 1.825 0.379
H -0.751 0.977 2.169
H -0.320 2.160 -0.946
C -0.639 -0.155 -1.783

Rotational constants (GHz): 0.332, 0.136, 0.111

### N#CCc1c2cc(C(F)(F)F)ccc2nc2ccnnc12, C14H7F3N4

28
C14H7F3N4
H 1.219 0.338 -3.926
N 0.287 0.989 4.268
C -0.566 -0.969 -1.353
H 2.189 1.686 -2.082
C 0.890 0.202 -2.906
F -1.231 -0.745 -4.681
N 1.560 1.537 0.382
C 1.240 1.926 3.950
C -1.496 -1.385 1.445
C 0.989 0.768 -0.552
H 1.606 2.482 4.799
C 0.160 0.424 2.032
C -0.118 -0.766 -2.621
H -1.341 -1.698 -1.170
C -0.674 -1.552 -3.771
N -3.836 -0.756 0.449
F -1.599 -2.431 -3.391
C 1.698 2.146 2.687
C -2.809 -1.036 0.900
C 1.149 1.365 1.644
H -1.226 -2.378 1.084
C -0.442 -0.379 1.052
H 2.453 2.885 2.462
C 1.425 0.944 -1.901
N -0.235 0.263 3.340
F 0.295 -2.232 -4.399
C -0.024 -0.210 -0.270
H -1.563 -1.419 2.530

Rotational constants (GHz): 0.637, 0.190, 0.155

### C[P@](CC(=O)O)c1ccnnc1, C7H9N2O2P

21
C7H9N2O2P
H -0.147 -2.809 -0.928
C -1.318 0.430 0.989
P 1.121 1.244 -0.269
H 1.753 -0.388 2.062
C -1.954 -0.255 2.026
N 0.021 -0.968 2.952
H 2.092 0.151 -2.181
N -1.315 -0.935 2.971
H 2.494 -0.724 -0.689
C 0.593 -1.207 -1.540
C 1.695 -0.240 -1.245
H -0.646 2.755 -0.908
H -1.903 0.951 0.245
C -0.125 1.941 -1.412
C 0.673 -0.321 1.995
O 0.623 -2.267 -0.711
H -0.837 1.204 -1.779
C 0.063 0.400 0.957
O -0.259 -1.059 -2.380
H 0.408 2.364 -2.262
H -3.032 -0.268 2.106

Rotational constants (GHz): 1.241, 0.662, 0.579

### N#C[C@H]1CC[C@@H](Cl)[C@@H](OC(=O)O)N1, C7H9ClN2O3

22
C7H9ClN2O3
H 2.866 -1.123 0.501
O -2.299 0.517 -2.271
N 2.984 1.647 2.693
C 1.618 0.631 0.697
O -3.836 1.396 -0.875
H -0.170 0.727 1.686
H 1.528 -1.303 1.631
N 0.218 1.042 0.801
C 0.955 -1.494 -0.441
H -1.086 -1.418 -1.169
H -0.151 0.837 -1.223
H 2.010 1.062 -0.229
O -1.873 0.953 -0.095
C 1.814 -0.890 0.664
C -0.499 -1.056 -0.330
C -2.633 0.915 -1.186
H 1.321 -1.165 -1.418
H 1.012 -2.581 -0.423
Cl -1.250 -1.742 1.143
C 2.375 1.224 1.806
H -4.358 1.352 -1.683
C -0.547 0.468 -0.274

Rotational constants (GHz): 1.124, 0.451, 0.391